Reaction thermochemistry (calculated, isolated molecules, 298.15 K, ±0.7 kcal/mol)

| reaction | type | heat of reaction (kcal/mol) | ΔG (kcal/mol) | log10 K |
| --- | --- | --- | --- | --- |
| CS(=O)(=O)C1CCCC(C#N)C1 + chlorine, ClCl -> CS(=O)(=O)C1CCCC(C#N)C1Cl + hydrogen chloride, Cl | chlorination of a saturated carbon | -26.7 | -25.7 | 18.8 |
| CS(=O)(=O)C1CCCC(C#N)C1 + chlorine, ClCl -> CS(=O)(=O)C1CCC(Cl)C(C#N)C1 + hydrogen chloride, Cl | chlorination of a saturated carbon | -29.1 | -28.4 | 20.8 |
| CS(=O)(=O)C1CCCC(C#N)C1 + methane, C -> hydrogen cyanide, C#N + CC1CCCC(S(C)(=O)=O)C1 | exchange of groups with methane | 8.7 | 8.3 | -6.1 |
| CS(=O)(=O)C1CCCC(C#N)C1 + water, O -> CS(=O)(=O)C1CCCC(C(N)=O)C1 | addition of water to the C≡N bond | -17.7 | -6.4 | 4.7 |